Bond dissociation enthalpy by substituent, calculated (gas phase, 298.15 K, ±0.6 kcal/mol):

substituent: molecule | product | bond dissociation enthalpy (kcal/mol)
- acetamido: COC(=O)C(O)C(=O)CNC(C)=O | COC(=O)C([O])C(=O)CNC(C)=O + [H] | 109.0
- H: COC(=O)C(O)C(C)=O | COC(=O)C([O])C(C)=O + [H] | 108.3
- 4-chlorophenyl: COC(=O)C(O)C(=O)Cc1ccc(Cl)cc1 | COC(=O)C([O])C(=O)Cc1ccc(Cl)cc1 + [H] | 109.4
- chloromethyl: COC(=O)C(O)C(=O)CCCl | COC(=O)C([O])C(=O)CCCl + [H] | 109.2
- acetoxy: COC(=O)C(O)C(=O)COC(C)=O | COC(=O)C([O])C(=O)COC(C)=O + [H] | 109.6

- methoxycarbonyl: COC(=O)C(NC(C)=O)c1ccccc1 | COC(=O)[C](NC(C)=O)c1ccccc1 + [H] | 83.8
- dimethylamino: CC(=O)NC(c1ccccc1)N(C)C | CC(=O)N[C](c1ccccc1)N(C)C + [H] | 84.5
- carboxy: CC(=O)NC(C(=O)O)c1ccccc1 | CC(=O)N[C](C(=O)O)c1ccccc1 + [H] | 83.4
- nitro: CC(=O)NC(c1ccccc1)[N+](=O)[O-] | CC(=O)N[C](c1ccccc1)[N+](=O)[O-] + [H] | 87.6
- methylsulfonyl: CC(=O)NC(c1ccccc1)S(C)(=O)=O | CC(=O)N[C](c1ccccc1)S(C)(=O)=O + [H] | 88.6

- acetamido: CC(=O)NCC(=O)C(=O)CCC(=O)O | CC(=O)N[CH]C(=O)C(=O)CCC(=O)O + [H] | 78.2
- propargyl: C#CCCC(=O)C(=O)CCC(=O)O | C#CC[CH]C(=O)C(=O)CCC(=O)O + [H] | 91.2
- methylsulfonyl: CS(=O)(=O)CC(=O)C(=O)CCC(=O)O | CS(=O)(=O)[CH]C(=O)C(=O)CCC(=O)O + [H] | 98.9
- H: CC(=O)C(=O)CCC(=O)O | [CH2]C(=O)C(=O)CCC(=O)O + [H] | 95.2
- hydroxymethyl: O=C(O)CCC(=O)C(=O)CCO | O=C(O)CCC(=O)C(=O)[CH]CO + [H] | 92.2